Calculated enthalpies of homolysis (gas phase, 298.15 K, machine-learned potential, ±0.5 kcal/mol)

CP(C)C(Cl)CCc1ccc(C(F)(F)F)cc1:

| bond | radicals formed | enthalpy of homolysis (kcal/mol) |
| --- | --- | --- |
| C-F | CP(C)C(Cl)CCc1ccc([C](F)F)cc1 + fluorine atom, [F] | 119.6 |
| C-H | CP(C)C(Cl)CCc1c[c]c(C(F)(F)F)cc1 + hydrogen atom, [H] | 114.0 |
| C-H | CP(C)C(Cl)CCc1[c]cc(C(F)(F)F)cc1 + hydrogen atom, [H] | 113.1 |
| C-C | CP(C)C(Cl)CCc1cc[c]cc1 + F[C](F)F | 111.0 |
| C-C | [CH2]CC(Cl)P(C)C + FC(F)(F)c1cc[c]cc1 | 105.0 |
| C-H | [CH2]P(C)C(Cl)CCc1ccc(C(F)(F)F)cc1 + hydrogen atom, [H] | 98.6 |
| C-H | CP(C)C(Cl)[CH]Cc1ccc(C(F)(F)F)cc1 + hydrogen atom, [H] | 98.5 |
| C-H | CP(C)[C](Cl)CCc1ccc(C(F)(F)F)cc1 + hydrogen atom, [H] | 92.1 |
| C-H | CP(C)C(Cl)C[CH]c1ccc(C(F)(F)F)cc1 + hydrogen atom, [H] | 89.5 |
| C-C | CP(C)[CH]Cl + [CH2]Cc1ccc(C(F)(F)F)cc1 | 86.5 |
| C-Cl | CP(C)[CH]CCc1ccc(C(F)(F)F)cc1 + chlorine atom, [Cl] | 81.4 |
| C-C | [CH2]C(Cl)P(C)C + [CH2]c1ccc(C(F)(F)F)cc1 | 78.7 |
| C-P | methyl radical, [CH3] + C[P]C(Cl)CCc1ccc(C(F)(F)F)cc1 | 76.0 |
| C-P | C[P]C + FC(F)(F)c1ccc(CC[CH]Cl)cc1 | 71.3 |

C=CC1CCC(C)C1:

| bond | radicals formed | enthalpy of homolysis (kcal/mol) |
| --- | --- | --- |
| C-H | [CH]=CC1CCC(C)C1 + hydrogen atom, [H] | 111.2 |
| C-H | C=[C]C1CCC(C)C1 + hydrogen atom, [H] | 108.0 |
| C-H | [CH2]C1CCC(C=C)C1 + hydrogen atom, [H] | 101.3 |
| C-C | vinyl radical, [CH]=C + CC1C[CH]CC1 | 97.2 |
| C-H | C=CC1[CH]C(C)CC1 + hydrogen atom, [H] | 96.9 |
| C-H | C=CC1C[CH]C(C)C1 + hydrogen atom, [H] | 96.5 |
| C-H | C=CC1[CH]CC(C)C1 + hydrogen atom, [H] | 96.4 |
| C-H | C=CC1CC[C](C)C1 + hydrogen atom, [H] | 94.6 |
| C-C | C=CC1C[CH]CC1 + methyl radical, [CH3] | 86.1 |
| C-H | C=C[C]1CCC(C)C1 + hydrogen atom, [H] | 81.0 |

C#CN1CCC(NC(C)=O)CC1=O:

| bond | radicals formed | enthalpy of homolysis (kcal/mol) |
| --- | --- | --- |
| C-H | [C]#CN1CCC(NC(C)=O)CC1=O + hydrogen atom, [H] | 124.2 |
| C-N | [C]#C + CC(=O)NC1CC[N]C(=O)C1 | 120.8 |
| N-H | C#CN1CCC([N]C(C)=O)CC1=O + hydrogen atom, [H] | 108.0 |
| C-H | C#CN1C[CH]C(NC(C)=O)CC1=O + hydrogen atom, [H] | 100.5 |
| C-H | C#CN1CCC(NC([CH2])=O)CC1=O + hydrogen atom, [H] | 98.4 |
| C-N | C#CN1CCC([NH])CC1=O + acetyl radical, C[C]=O | 97.1 |
| C-N | C#CN1CC[CH]CC1=O + CC([NH])=O | 95.5 |
| C-H | C#CN1CC[C](NC(C)=O)CC1=O + hydrogen atom, [H] | 95.1 |
| C-H | C#CN1CCC(NC(C)=O)[CH]C1=O + hydrogen atom, [H] | 94.0 |
| C-H | C#CN1[CH]CC(NC(C)=O)CC1=O + hydrogen atom, [H] | 93.5 |
| C-C | C#CN1CCC(N[C]=O)CC1=O + methyl radical, [CH3] | 89.0 |

C=CC1CCN(Cc2ccccc2)CC1:

| bond | radicals formed | enthalpy of homolysis (kcal/mol) |
| --- | --- | --- |
| C-H | C=CC1CCN(Cc2cc[c]cc2)CC1 + hydrogen atom, [H] | 112.7 |
| C-H | C=CC1CCN(Cc2[c]cccc2)CC1 + hydrogen atom, [H] | 112.6 |
| C-H | C=CC1CCN(Cc2c[c]ccc2)CC1 + hydrogen atom, [H] | 112.3 |
| C-H | [CH]=CC1CCN(Cc2ccccc2)CC1 + hydrogen atom, [H] | 111.0 |
| C-H | C=[C]C1CCN(Cc2ccccc2)CC1 + hydrogen atom, [H] | 107.9 |
| C-H | C=CC1[CH]CN(Cc2ccccc2)CC1 + hydrogen atom, [H] | 100.7 |
| C-C | vinyl radical, [CH]=C + [CH]1CCN(Cc2ccccc2)CC1 | 100.2 |
| C-C | [CH2]N1CCC(C=C)CC1 + phenyl radical, [c]1ccccc1 | 95.3 |
| C-H | C=CC1C[CH]N(Cc2ccccc2)CC1 + hydrogen atom, [H] | 92.6 |
| C-H | C=CC1CCN([CH]c2ccccc2)CC1 + hydrogen atom, [H] | 84.4 |
| C-H | C=C[C]1CCN(Cc2ccccc2)CC1 + hydrogen atom, [H] | 84.0 |
| C-N | C=CC1CC[N]CC1 + benzyl radical, [CH2]c1ccccc1 | 69.9 |

COC(=O)c1cccc(OCC#N)c1:

| bond | radicals formed | enthalpy of homolysis (kcal/mol) |
| --- | --- | --- |
| C-H | COC(=O)c1[c]ccc(OCC#N)c1 + hydrogen atom, [H] | 114.8 |
| C-H | COC(=O)c1[c]c(OCC#N)ccc1 + hydrogen atom, [H] | 113.6 |
| C-H | COC(=O)c1c[c]cc(OCC#N)c1 + hydrogen atom, [H] | 113.2 |
| C-H | COC(=O)c1cc[c]c(OCC#N)c1 + hydrogen atom, [H] | 113.1 |
| C-C | [CH2]Oc1cccc(C(=O)OC)c1 + [C]#N | 113.1 |
| C-C | CO[C]=O + N#CCOc1c[c]ccc1 | 107.8 |
| C-O | COC(=O)c1c[c]ccc1 + N#CC[O] | 102.6 |
| C-O | methoxy radical, C[O] + N#CCOc1cccc([C]=O)c1 | 101.0 |
| C-H | [CH2]OC(=O)c1cccc(OCC#N)c1 + hydrogen atom, [H] | 99.3 |
| C-H | COC(=O)c1cccc(O[CH]C#N)c1 + hydrogen atom, [H] | 88.8 |
| C-O | methyl radical, [CH3] + N#CCOc1cccc(C([O])=O)c1 | 88.3 |
| C-O | COC(=O)c1cccc([O])c1 + [CH2]C#N | 55.6 |

C1OC2COC2CS1:

| bond | radicals formed | enthalpy of homolysis (kcal/mol) |
| --- | --- | --- |
| C-H | C1O[C]2COC2CS1 + hydrogen atom, [H] | 98.1 |
| C-H | [CH]1OC2CSCOC12 + hydrogen atom, [H] | 95.8 |
| C-H | C1OC2CO[C]2CS1 + hydrogen atom, [H] | 93.1 |
| C-H | [CH]1OC2COC2CS1 + hydrogen atom, [H] | 91.6 |
| C-H | [CH]1SCOC2COC12 + hydrogen atom, [H] | 90.8 |

O=COC(=O)CC(=O)O:

| bond | radicals formed | enthalpy of homolysis (kcal/mol) |
| --- | --- | --- |
| O-H | [O]C(=O)CC(=O)OC=O + hydrogen atom, [H] | 111.8 |
| C-O | O=[C]CC(=O)OC=O + hydroxyl radical, [OH] | 109.7 |
| C-H | O=[C]OC(=O)CC(=O)O + hydrogen atom, [H] | 98.3 |
| C-H | O=COC(=O)[CH]C(=O)O + hydrogen atom, [H] | 94.8 |
| C-O | [O]C=O + O=[C]CC(=O)O | 94.2 |
| C-O | formyl radical, [CH]=O + [O]C(=O)CC(=O)O | 93.0 |
| C-C | O=[C]OC=O + [CH2]C(=O)O | 86.2 |
| C-C | [CH2]C(=O)OC=O + O=[C]O | 85.3 |

COc1cc(C(=O)O)on1:

| bond | radicals formed | enthalpy of homolysis (kcal/mol) |
| --- | --- | --- |
| C-H | COc1[c]c(C(=O)O)on1 + hydrogen atom, [H] | 123.0 |
| O-H | COc1cc(C([O])=O)on1 + hydrogen atom, [H] | 111.3 |
| C-O | COc1cc([C]=O)on1 + hydroxyl radical, [OH] | 109.3 |
| C-O | methoxy radical, C[O] + O=C(O)c1c[c]no1 | 108.6 |
| C-C | COc1c[c]on1 + O=[C]O | 108.0 |
| C-H | [CH2]Oc1cc(C(=O)O)on1 + hydrogen atom, [H] | 99.6 |
| C-O | methyl radical, [CH3] + [O]c1cc(C(=O)O)on1 | 72.9 |